Computed bonds broken and formed (gas phase, 298.15 K, bond dissociation enthalpies in kJ/mol, ±2 kJ/mol)

CC(C)CC(CO)C(N)=O + N → NN + CC(C)CC(C=O)CO: ΔH 218 kJ/mol
  broken: N-C in CC(C)CC(CO)C(N)=O 419, N-H in N 449
  formed: N-N in NN 274, C-H in CC(C)CC(C=O)CO 376

CC(C=O)CO + ClCl → CC(Cl)(C=O)CO + Cl: ΔH -130 kJ/mol
  broken: C-H in CC(C=O)CO 369, Cl-Cl in ClCl 242
  formed: C-Cl in CC(Cl)(C=O)CO 310, H-Cl in Cl 431